## Calculated bonds broken and formed (gas phase, 298.15 K, bond dissociation enthalpies in kJ/mol, ±2 kJ/mol)

N#Cc1cc2cccc(S)c2[nH]1 + ClCl (chlorine) -> N#Cc1cc2c(Cl)ccc(S)c2[nH]1 + Cl (hydrogen chloride): ΔH -122.4 kJ/mol
  broken: C-H in N#Cc1cc2cccc(S)c2[nH]1 476.1, Cl-Cl in ClCl (chlorine) 242.0
  formed: C-Cl in N#Cc1cc2c(Cl)ccc(S)c2[nH]1 409.4, H-Cl in Cl (hydrogen chloride) 431.1

N#Cc1cc2ccccc2[nH]1 + CCl (chloromethane) -> CC#N (acetonitrile) + Clc1cc2ccccc2[nH]1: ΔH -2.6 kJ/mol
  broken: C-C in N#Cc1cc2ccccc2[nH]1 584.2, C-Cl in CCl (chloromethane) 349.7
  formed: C-C in CC#N (acetonitrile) 511.7, C-Cl in Clc1cc2ccccc2[nH]1 424.8